# Enthalpies of isomers of C11H12BrF (computed, gas phase, 298.15 K, machine-learned potential, ±0.01 eV)

isomer: enthalpy above the lowest of these (eV)
- Fc1ccc([C@H]2CC[C@H](Br)C2)cc1: 0.004
- Fc1ccc([C@H]2CC[C@@H](Br)C2)cc1: 0.000